Conformers (calculated, isolated molecules, atoms numbered as in the SMILES, hydrogens last, ±0.1 kcal/mol)

C=C[C@@H]1CC[C@H](NCc2nncc3[nH]nnc23)[C@@H](OC(F)(F)F)O1

conformer	shape	relative energy (kcal/mol)
1	C1-C2-C3-C4 -116°; C5-C6-N7-C8 74°; C6-N7-C8-C9 -73°; N7-C8-C9-N10 125°; C6-C18-O19-C20 -169°; C2 on C3 equatorial; N7 on C6 axial; O19 on C18 axial	0.00
2	C1-C2-C3-C4 -7°; C5-C6-N7-C8 74°; C6-N7-C8-C9 -74°; N7-C8-C9-N10 127°; C6-C18-O19-C20 -170°; C2 on C3 equatorial; N7 on C6 axial; O19 on C18 axial	0.50
3	C1-C2-C3-C4 121°; C5-C6-N7-C8 110°; C6-N7-C8-C9 69°; N7-C8-C9-N10 11°; C6-C18-O19-C20 -163°; C2 on C3 equatorial; N7 on C6 axial; O19 on C18 axial	0.81
4	C1-C2-C3-C4 119°; C5-C6-N7-C8 92°; C6-N7-C8-C9 70°; N7-C8-C9-N10 16°; C6-C18-O19-C20 -172°; C2 on C3 equatorial; N7 on C6 axial; O19 on C18 axial	0.81
5	C1-C2-C3-C4 118°; C5-C6-N7-C8 166°; C6-N7-C8-C9 -160°; N7-C8-C9-N10 28°; C6-C18-O19-C20 -145°; C2 on C3 equatorial; N7 on C6 axial; O19 on C18 axial	1.41

C=C[C@@H]1CC[C@H](NCc2nncc3[nH]nnc23)[C@H](OC(F)(F)F)O1

conformer	shape	relative energy (kcal/mol)
1	C1-C2-C3-C4 -4°; C5-C6-N7-C8 -44°; C6-N7-C8-C9 -73°; N7-C8-C9-N10 130°; C6-C18-O19-C20 176°; C2 on C3 equatorial; N7 on C6 axial; O19 on C18 equatorial	0.00
2	C1-C2-C3-C4 121°; C5-C6-N7-C8 57°; C6-N7-C8-C9 170°; N7-C8-C9-N10 87°; C6-C18-O19-C20 147°; C2 on C3 equatorial; N7 on C6 axial; O19 on C18 equatorial	1.43
3	C1-C2-C3-C4 121°; C5-C6-N7-C8 150°; C6-N7-C8-C9 -178°; N7-C8-C9-N10 -138°; C6-C18-O19-C20 175°; C2 on C3 equatorial; N7 on C6 axial; O19 on C18 equatorial; hydrogen bond N7-H···N16 2.24 Å	1.83
4	C1-C2-C3-C4 -13°; C5-C6-N7-C8 151°; C6-N7-C8-C9 -59°; N7-C8-C9-N10 142°; C6-C18-O19-C20 171°; C2 on C3 equatorial; N7 on C6 axial; O19 on C18 equatorial	1.86
5	C1-C2-C3-C4 -11°; C5-C6-N7-C8 -74°; C6-N7-C8-C9 172°; N7-C8-C9-N10 -129°; C6-C18-O19-C20 174°; C2 on C3 equatorial; N7 on C6 axial; O19 on C18 equatorial	3.42

Cc1nnoc1/C=N/O

conformer	shape	relative energy (kcal/mol)
1	O5-C6-C7-N8 180°; C7-N8-O9-H14 180°	0.00
2	O5-C6-C7-N8 1°; C7-N8-O9-H14 -180°	1.57